## Reaction enthalpies from bond strengths, calculated (isolated molecules, 298.15 K, bond dissociation enthalpies in kcal/mol, from a machine-learned potential, ±0.5 kcal/mol)

O=CCC=CB(O)O + CCl → CCC=CB(O)O + O=CCl; broken C-C in O=CCC=CB(O)O 66.5, C-Cl in CCl 83.6; formed C-C in CCC=CB(O)O 73.6, C-Cl in O=CCl 82.9; ΔH 150.1 - 156.5 = -6.4 kcal/mol